# Computed geometry and vibrations (isolated molecules, Å, at the energy minimum)

## CCC[C@@H](C)OO, C5H12O2

Vibrational wavenumbers, cm⁻¹: 72, 105, 110, 186, 192, 235, 249, 279, 340, 382, 480, 547, 741, 824, 880, 901, 919, 966, 1021, 1061, 1090, 1148, 1175, 1202, 1275, 1300, 1334, 1356, 1369, 1385, 1411, 1418, 1423, 1479, 1494, 1502, 1508, 1510, 1518, 3016, 3027, 3034, 3036, 3046, 3068, 3088, 3110, 3117, 3123, 3145, 3792
Zero-point energy: 4.587 eV
Entropy at 298.15 K (vibrations below 60 cm^-1 counted as 60): 391.3 J/(mol K)
Rotational constants (GHz): 4.801, 1.322, 1.099

19
CCC[C@@H](C)OO C5H12O2
C 2.29 0.63 -0.18
H 0.42 1.28 -1.03
H 2.35 1.46 0.52
H -2.22 0.24 2.27
H 0.12 0.69 1.39
O 0.75 -0.69 -1.51
H 0.67 -0.25 -3.33
H -3.37 -0.64 1.27
H 2.70 -0.26 0.29
O 1.41 -0.25 -2.73
H -1.97 -1.48 1.95
C 0.85 0.39 -0.57
C -1.49 -0.19 0.27
H -1.85 0.75 -0.16
C -0.01 -0.05 0.60
C -2.31 -0.54 1.51
H 2.89 0.87 -1.05
H 0.38 -1.00 0.98
H -1.62 -0.96 -0.49

## N#Cc1ccc(NC(=O)N[N+](=O)[O-])cc1, C8H6N4O3

Vibrational wavenumbers, cm⁻¹: 28, 38, 73, 86, 99, 138, 154, 224, 278, 325, 358, 410, 449, 475, 478, 548, 552, 568, 653, 680, 684, 729, 735, 773, 781, 803, 839, 865, 895, 970, 996, 997, 1038, 1066, 1140, 1200, 1219, 1229, 1276, 1323, 1342, 1383, 1399, 1445, 1550, 1589, 1634, 1661, 1668, 1800, 2281, 3184, 3209, 3215, 3259, 3541, 3615
Zero-point energy: 3.964 eV
Entropy at 298.15 K (vibrations below 60 cm^-1 counted as 60): 477.0 J/(mol K)
Rotational constants (GHz): 2.167, 0.243, 0.218

21
N#Cc1ccc(NC(=O)N[N+](=O)[O-])cc1 C8H6N4O3
C 0.57 0.10 -1.46
N 3.93 -3.23 -2.40
N -2.98 2.57 1.04
H -2.73 1.68 2.79
C 0.80 -1.11 0.62
C 1.76 -1.91 0.03
H 0.10 0.88 -2.04
O -3.94 3.11 1.52
N -0.78 0.77 0.38
O -1.02 0.03 2.55
C 1.53 -0.71 -2.05
C 2.13 -1.72 -1.30
N -2.25 1.78 1.91
H 1.81 -0.55 -3.08
O -2.58 2.68 -0.11
C 3.13 -2.56 -1.91
H 2.24 -2.70 0.60
H -1.16 1.47 -0.24
C -1.29 0.77 1.63
H 0.52 -1.26 1.65
C 0.20 -0.10 -0.13

## OB(O)NCc1cnc(NCNc2cnno2)nc1, C8H12BN7O3

Vibrational wavenumbers, cm⁻¹: 11, 22, 31, 44, 52, 64, 84, 120, 140, 184, 212, 263, 275, 287, 321, 352, 368, 414, 445, 450, 461, 479, 518, 518, 536, 561, 589, 611, 653, 656, 664, 693, 724, 741, 753, 797, 824, 830, 868, 953, 958, 963, 984, 1003, 1009, 1033, 1056, 1064, 1090, 1128, 1144, 1151, 1206, 1249, 1266, 1278, 1311, 1330, 1346, 1364, 1390, 1404, 1416, 1422, 1435, 1463, 1471, 1486, 1500, 1501, 1558, 1568, 1611, 1633, 1659, 3042, 3108, 3111, 3153, 3163, 3169, 3301, 3591, 3642, 3642, 3911, 3918
Zero-point energy: 6.433 eV
Entropy at 298.15 K (vibrations below 60 cm^-1 counted as 60): 575.2 J/(mol K)
Rotational constants (GHz): 0.687, 0.156, 0.141

31
OB(O)NCc1cnc(NCNc2cnno2)nc1 C8H12BN7O3
C 0.99 0.33 1.16
O -4.41 1.40 -2.62
C -1.67 0.28 0.90
O -4.13 2.67 -0.55
H 2.73 -2.86 -2.19
N 3.06 -1.83 0.61
H 4.13 -0.51 1.80
H -3.61 1.11 1.26
C -0.91 1.41 0.59
N 4.26 -1.44 -2.70
C 3.40 -2.08 -1.86
H 2.16 -2.29 0.56
H -3.45 -0.48 -1.20
H 2.80 1.16 0.88
N 2.35 0.39 1.34
N 0.41 1.46 0.71
N -3.59 0.34 -0.65
C 3.10 -0.80 1.63
B -4.06 1.51 -1.29
H -4.69 2.22 -3.03
N 0.38 -0.82 1.46
H -4.51 3.41 -1.01
C -0.95 -0.81 1.34
N 4.95 -0.59 -2.12
C -3.17 0.26 0.73
H 2.70 -1.25 2.54
O 4.53 -0.61 -0.68
C 3.60 -1.54 -0.61
H -1.39 2.31 0.22
H -3.56 -0.64 1.20
H -1.45 -1.74 1.59

## CC(=O)N[C@@H]1CC[C@@H]2CCC[C@H]2C1, C11H19NO

Vibrational wavenumbers, cm⁻¹: 38, 55, 63, 82, 90, 171, 186, 228, 298, 323, 343, 392, 398, 448, 484, 492, 531, 607, 625, 637, 704, 771, 794, 856, 860, 902, 915, 934, 940, 964, 984, 1003, 1022, 1031, 1058, 1069, 1078, 1105, 1118, 1127, 1146, 1178, 1205, 1220, 1236, 1267, 1269, 1277, 1290, 1317, 1323, 1326, 1337, 1344, 1356, 1378, 1386, 1387, 1406, 1407, 1417, 1478, 1484, 1493, 1493, 1496, 1501, 1501, 1521, 1545, 1741, 2971, 2985, 3003, 3023, 3034, 3036, 3038, 3054, 3065, 3068, 3081, 3084, 3088, 3091, 3098, 3115, 3133, 3153, 3655
Zero-point energy: 7.887 eV
Entropy at 298.15 K (vibrations below 60 cm^-1 counted as 60): 474.1 J/(mol K)
Rotational constants (GHz): 1.430, 0.468, 0.430

32
CC(=O)N[C@@H]1CC[C@@H]2CCC[C@H]2C1 C11H19NO
H 3.03 1.04 2.61
C 3.28 -0.01 2.50
O 3.25 -1.67 0.78
H -3.31 1.58 -0.89
H 1.82 1.65 -1.71
H -0.64 -0.18 0.94
C 0.31 -1.28 -0.62
C -1.36 0.58 -0.91
H 0.67 -2.09 0.01
H 2.27 -0.77 -1.34
H 4.35 -0.15 2.62
H -2.33 -2.01 -0.78
H -2.17 -2.07 0.97
H 2.78 -0.57 3.30
H -0.04 2.06 -0.08
H 0.05 -1.71 -1.60
H -0.56 2.43 -1.71
C -3.30 -0.33 0.22
C -2.66 1.01 -0.24
C 1.45 -0.27 -0.83
C 1.00 0.94 -1.64
C -2.19 -1.40 0.12
H -3.67 -0.25 1.24
H 1.68 1.04 0.84
H 0.77 0.60 -2.65
C 2.85 -0.59 1.17
H -4.15 -0.59 -0.40
C -0.25 1.61 -1.06
H -1.59 0.17 -1.90
H -2.42 1.63 0.63
N 1.99 0.17 0.45
C -0.90 -0.59 -0.04

## CC(=O)Oc1ccc2ccc(S)cc2n1, C11H9NO2S

Vibrational wavenumbers, cm⁻¹: 20, 58, 76, 93, 97, 168, 174, 187, 260, 296, 320, 342, 369, 423, 478, 490, 503, 584, 601, 625, 639, 657, 690, 768, 789, 791, 819, 848, 891, 911, 937, 962, 972, 986, 999, 1036, 1072, 1104, 1142, 1168, 1222, 1236, 1256, 1279, 1322, 1380, 1409, 1411, 1458, 1479, 1482, 1487, 1538, 1616, 1646, 1663, 1821, 2717, 3068, 3144, 3179, 3185, 3188, 3196, 3198, 3227
Zero-point energy: 4.783 eV
Entropy at 298.15 K (vibrations below 60 cm^-1 counted as 60): 486.8 J/(mol K)
Rotational constants (GHz): 1.464, 0.249, 0.222

24
CC(=O)Oc1ccc2ccc(S)cc2n1 C11H9NO2S
H 0.04 -4.60 -2.16
C -0.00 0.06 -3.04
C 0.16 1.63 -1.11
C 0.33 0.62 1.03
C 0.02 -2.31 -2.61
N 0.29 -0.60 0.60
H 0.72 2.01 4.70
H 0.11 0.38 4.92
S -0.06 -3.92 -3.31
H -0.14 -1.41 -4.57
H 0.31 2.76 0.71
C -0.15 1.37 4.56
C 0.27 1.79 0.24
C -0.05 -1.22 -3.51
C 0.11 0.32 -1.65
H -0.99 1.77 5.12
C 0.13 -2.09 -1.25
C 0.18 -0.77 -0.76
O 0.51 0.74 2.40
H 0.11 2.48 -1.77
C -0.50 1.31 3.11
H 0.19 -2.90 -0.54
O -1.52 1.70 2.61
H -0.06 0.90 -3.73

## O=C(O)[C@@H]1C=CC1, C5H6O2

Vibrational wavenumbers, cm⁻¹: 40, 154, 222, 375, 443, 584, 608, 700, 737, 848, 880, 926, 940, 982, 1015, 1038, 1118, 1146, 1162, 1193, 1244, 1299, 1315, 1404, 1480, 1611, 1815, 3072, 3086, 3137, 3202, 3230, 3772
Zero-point energy: 2.776 eV
Entropy at 298.15 K (vibrations below 60 cm^-1 counted as 60): 336.2 J/(mol K)
Rotational constants (GHz): 5.711, 2.112, 1.771

13
O=C(O)[C@@H]1C=CC1 C5H6O2
O -1.68 -0.78 1.19
H 0.04 2.31 -0.11
C -0.21 0.12 -0.50
H -0.35 1.36 1.34
C 1.26 -0.28 -0.36
H -2.00 -2.49 -0.27
H -0.52 0.36 -1.52
O -1.40 -1.89 -0.74
C -1.17 -0.85 0.10
C 0.16 1.35 0.39
H 1.80 -1.12 -0.75
H 2.49 1.13 0.85
C 1.57 0.78 0.39